Computed forces (±0.2 kcal/mol/Å), one bond to hydrogen stretched or pressed. Atoms in the order of the SMILES, hydrogens last

molecule                      bond     relaxed length (Å)  length (Å)  force on H, away from its neighbour (kcal/mol/Å)  energy above the relaxed shape (kcal/mol)
C/C=C\C(=O)N=[N+]=[N-]        C3–H13   1.080               0.951       155.3                                             8.9
CSC[C@H](OC(C)=O)[Si](C)(C)C  C10–H24  1.092               0.960       147.4                                             8.5
C=C(C)[C@H]1O[C@H]1N          C6–H14   1.082               0.952       153.0                                             8.7